Geometry and vibrations of O=S(=O)(N[C@@H]1CCS[C@@H]1O)[C@H]1CN1, C6H12N2O3S2 (computed, gas phase, Å, at the energy minimum):

25
O=S(=O)(N[C@@H]1CCS[C@@H]1O)[C@H]1CN1 C6H12N2O3S2
O 2.0771 -1.2752 -2.0199
S 0.8451 -1.1212 -1.3188
O 0.3189 -2.1801 -0.5055
N 0.9875 0.2638 -0.4574
C 0.1151 0.4672 0.6927
C -0.0026 1.9468 1.0383
C -0.7759 2.0288 2.3479
S -0.3708 0.5106 3.2925
C 0.6178 -0.2142 1.9650
O 1.9997 0.0813 2.0482
C -0.4260 -0.7111 -2.4612
C -1.1492 -1.8431 -3.0744
N -1.8137 -0.9819 -2.0882
H 1.9664 0.4361 -0.2576
H -0.8702 0.0672 0.4535
H -0.5021 2.4941 0.2412
H 1.0001 2.3545 1.1641
H -1.8497 2.0365 2.1751
H -0.5076 2.9019 2.9354
H 0.4479 -1.2896 1.9516
H 2.3019 -0.1260 2.9345
H -0.2308 0.2017 -3.0043
H -1.4991 -1.7315 -4.0888
H -0.8660 -2.8383 -2.7630
H -1.8137 -1.4783 -1.2010

Vibrational wavenumbers, cm⁻¹: 28, 46, 76, 93, 115, 152, 177, 217, 241, 265, 291, 317, 366, 385, 424, 495, 528, 548, 575, 612, 669, 706, 726, 785, 865, 869, 876, 888, 940, 975, 978, 1008, 1016, 1056, 1105, 1121, 1123, 1132, 1148, 1169, 1185, 1213, 1229, 1279, 1280, 1302, 1305, 1310, 1336, 1352, 1375, 1386, 1402, 1464, 1489, 1506, 1508, 3068, 3078, 3089, 3098, 3123, 3140, 3144, 3199, 3245, 3485, 3538, 3849
Zero-point energy: 124.5 kcal/mol
Entropy at 298.15 K (vibrations below 60 cm^-1 counted as 60): 484.4 J/(mol K)
Rotational constants (GHz): 1.242, 0.388, 0.351